Bond strengths (calculated, gas phase, 298.15 K, ±2 kJ/mol)

O=C(O)CC(CO)CCC(F)(F)F:

| bond | radicals formed | bond dissociation enthalpy (kJ/mol) |
| --- | --- | --- |
| C-O | O=[C]CC(CO)CCC(F)(F)F + [OH] | 459.9 |
| C-C | O=[C]O + [CH2]C(CO)CCC(F)(F)F | 388.7 |
| C-C | [CH2]C(=O)O + OC[CH]CCC(F)(F)F | 358.3 |
| C-C | O=C(O)C[CH]CCC(F)(F)F + [CH2]O | 358.3 |
| C-O | [CH2]C(CCC(F)(F)F)CC(=O)O + [OH] | 394.6 |
| C-C | O=C(O)C[CH]CO + [CH2]CC(F)(F)F | 367.0 |
| C-C | [CH2]C(CO)CC(=O)O + [CH2]C(F)(F)F | 385.2 |
| C-C | [CH2]CC(CO)CC(=O)O + F[C](F)F | 421.0 |
| C-F | O=C(O)CC(CO)CC[C](F)F + [F] | 532.1 |
| O-H | [O]C(=O)CC(CO)CCC(F)(F)F + [H] | 461.7 |
| C-H | O=C(O)[CH]C(CO)CCC(F)(F)F + [H] | 394.2 |
| C-H | O=C(O)C[C](CO)CCC(F)(F)F + [H] | 405.2 |
| C-H | O=C(O)CC([CH]O)CCC(F)(F)F + [H] | 387.1 |
| O-H | [O]CC(CCC(F)(F)F)CC(=O)O + [H] | 440.6 |
| C-H | O=C(O)CC([CH]CC(F)(F)F)CO + [H] | 415.0 |
| C-H | O=C(O)CC(CO)C[CH]C(F)(F)F + [H] | 423.0 |

Fc1ccncc1S:

| bond | radicals formed | bond dissociation enthalpy (kJ/mol) |
| --- | --- | --- |
| C-F | [F] + Sc1[c]ccnc1 | 527.8 |
| C-S | Fc1[c]cncc1 + [SH] | 375.6 |
| C-H | Fc1[c]cncc1S + [H] | 483.0 |
| C-H | Fc1c[c]ncc1S + [H] | 454.1 |
| C-H | Fc1ccn[c]c1S + [H] | 450.9 |
| S-H | Fc1ccncc1[S] + [H] | 342.4 |

CCC=CCOC(C)=O:

| bond | radicals formed | bond dissociation enthalpy (kJ/mol) |
| --- | --- | --- |
| C-C | [CH3] + [CH2]C=CCOC(C)=O | 314.4 |
| C-C | [CH2]C + [CH]=CCOC(C)=O | 422.2 |
| C-C | [CH]=CCC + [CH2]OC(C)=O | 420.9 |
| C-O | [CH2]C=CCC + CC([O])=O | 309.0 |
| C-O | CCC=CC[O] + C[C]=O | 418.8 |
| C-C | CCC=CCO[C]=O + [CH3] | 392.8 |
| C-H | [CH2]CC=CCOC(C)=O + [H] | 426.1 |
| C-H | C[CH]C=CCOC(C)=O + [H] | 354.9 |
| C-H | CC[C]=CCOC(C)=O + [H] | 451.9 |
| C-H | CCC=[C]COC(C)=O + [H] | 459.4 |
| C-H | CCC=C[CH]OC(C)=O + [H] | 350.1 |
| C-H | [CH2]C(=O)OCC=CCC + [H] | 412.2 |